**Conformers of CP(C)OB(O)c1c(C(N)=O)cc(C#N)c(P(C)C)c1F (calculated, isolated molecules, atoms numbered as in the SMILES, hydrogens last, from a machine-learned potential, ±0.4 kJ/mol)**

| conformer | shape | ΔE (kJ/mol) |
| --- | --- | --- |
| 1 | C1-P2-O4-B5 143°; P2-O4-B5-O6 170°; O4-B5-O6-H28 -9°; O4-B5-C7-C8 100°; C7-C8-C9-N10 169° | 0.00 |
| 2 | C1-P2-O4-B5 143°; P2-O4-B5-O6 170°; O4-B5-O6-H28 -9°; O4-B5-C7-C8 100°; C7-C8-C9-N10 172° | 2.91 |
| 3 | C1-P2-O4-B5 -139°; P2-O4-B5-O6 -168°; O4-B5-O6-H28 -177°; O4-B5-C7-C8 -89°; C7-C8-C9-N10 172° | 12.18 |